Distorted molecules: calculated forces (kJ/mol/nm, ±9) and positions (nm); atoms in the order of the SMILES, hydrogens last

S/C=C/c1ccccc1:

Energy above the relaxed shape: 139.4 kJ/mol

17
forces, positions
S -3140 -4035 1192 0.3995 -0.1498 0.0559
C 916 1600 -469 0.2428 -0.0772 0.0306
C 465 -506 165 0.1128 -0.1090 0.0361
C 42 99 -16 0.0014 -0.0186 0.0064
C -32 -4 -1 0.0177 0.1189 -0.0148
C 3 -28 2 -0.0915 0.1995 -0.0437
C -11 -9 -4 -0.2194 0.1450 -0.0516
C 1 27 -3 -0.2371 0.0090 -0.0298
C 9 -49 6 -0.1277 -0.0717 -0.0009
H 2479 2440 -722 0.3060 -0.2902 0.0979
H -772 527 -176 0.2755 0.0219 0.0018
H 15 -71 21 0.0851 -0.2103 0.0634
H 20 -10 1 0.1157 0.1637 -0.0079
H 1 15 1 -0.0768 0.3053 -0.0598
H -4 3 2 -0.3041 0.2081 -0.0741
H 7 -1 2 -0.3360 -0.0345 -0.0352
H -2 4 -1 -0.1420 -0.1777 0.0159

Cc1ccc([C@@H](O)[C@@H](O)C=O)cc1:

Energy above the relaxed shape: 34.0 kJ/mol

25
forces, positions
C 24 -8 -5 0.1066 -0.1065 0.3707
C -11 6 8 0.0717 -0.0491 0.2364
C 21 18 -35 -0.0513 0.0131 0.2151
C 17 -2 14 -0.0823 0.0696 0.0920
C 52 -120 16 0.0087 0.0645 -0.0135
C 2290 -5104 -700 -0.0293 0.1214 -0.1474
O 124 -18 -121 0.0852 0.1330 -0.2289
C 25 -133 10 -0.1332 0.0341 -0.2192
O -12 43 11 -0.1640 0.0939 -0.3424
C -25 -10 -31 -0.0824 -0.1063 -0.2422
O 2 10 27 -0.0810 -0.1542 -0.3533
C 12 -6 29 0.1317 0.0027 0.0069
C 11 1 -33 0.1624 -0.0531 0.1307
H -8 0 -2 0.1823 -0.1843 0.3617
H 0 8 8 0.1464 -0.0292 0.4366
H -14 -6 5 0.0191 -0.1493 0.4192
H -17 3 14 -0.1232 0.0179 0.2958
H -21 1 -1 -0.1779 0.1186 0.0783
H -2474 5322 765 -0.0701 0.2078 -0.1348
H 16 2 27 0.0532 0.1579 -0.3162
H -3 -3 -1 -0.2224 0.0268 -0.1556
H 10 -18 -13 -0.1573 0.0234 -0.4083
H 5 6 -2 -0.0489 -0.1630 -0.1543
H -11 1 10 0.2032 -0.0009 -0.0740
H -13 8 0 0.2586 -0.1007 0.1451

C=C[C@@H](N/C=C/Br)C(=O)OC:

Energy above the relaxed shape: 125.8 kJ/mol

21
forces, positions
C 657 161 4874 -0.0501 0.1124 -0.2112
C -1182 569 -7503 0.0004 0.0085 -0.1324
C -776 168 4119 0.0219 0.0028 0.0055
N -1147 -517 574 -0.0044 0.1262 0.0787
C -1169 -614 39 0.0938 0.2208 0.0943
C 3012 323 -1687 0.1987 0.2259 0.0171
Br -508 -573 -138 0.3277 0.3688 0.0451
C 4428 637 -4691 -0.0721 -0.1079 0.0726
O -3115 419 3555 -0.1452 -0.0858 0.1581
O -1433 -57 1264 -0.0490 -0.2237 0.0084
C 3293 -3028 -2659 -0.1371 -0.3265 0.0620
H 170 -949 -1341 -0.0748 0.2027 -0.1455
H 82 -494 -550 -0.0655 0.1199 -0.3159
H -78 724 1241 0.0257 -0.0813 -0.1966
H 638 -466 -21 0.1233 -0.0257 0.0283
H 464 181 -534 -0.0671 0.1110 0.1583
H -190 280 470 0.0770 0.2971 0.1667
H -619 721 974 0.2315 0.1582 -0.0656
H -1227 582 -39 -0.2385 -0.3153 0.0383
H -195 453 1316 -0.1117 -0.3532 0.1608
H -1106 1481 737 -0.0954 -0.4196 0.0046

CC(=O)C/C=C/C(=O)OCC(N)=O:

Energy above the relaxed shape: 528.4 kJ/mol

24
forces, positions
C 3508 750 6047 -0.0463 0.0623 0.4261
C -2388 -196 -4273 -0.0285 0.0145 0.2952
O 2147 255 -271 -0.1256 -0.0473 0.2483
C -673 -2394 4914 0.0978 0.0691 0.2065
C -3148 -6800 1691 0.0870 0.0463 0.0683
C 1876 6401 -6074 0.1057 0.1267 -0.0233
C -3801 -4389 4928 0.0941 0.1002 -0.1733
O 1635 2410 -3204 0.1252 0.1677 -0.2599
O 3526 2859 -1768 0.0100 -0.0247 -0.1913
C -6178 -4023 7222 0.0140 -0.0501 -0.3378
C 4292 9060 11916 -0.0912 -0.1679 -0.3577
N -5319 -6198 332 -0.1502 -0.1857 -0.2389
O -2380 -6572 -11971 -0.1012 -0.2090 -0.4580
H -2569 1561 -1702 0.0551 0.0127 0.4947
H 67 -260 -861 -0.1323 0.0299 0.4859
H 242 -1085 -497 -0.0383 0.1737 0.4424
H -406 1003 -933 0.1766 0.0040 0.2583
H 392 769 -26 0.1091 0.1697 0.2399
H 1349 1220 908 0.0347 -0.0515 0.0336
H 60 -1153 -164 0.1332 0.2344 -0.0046
H -2646 5629 -3168 -0.0189 0.0254 -0.3845
H 7261 -2336 -2472 0.0932 -0.0762 -0.3798
H 1096 976 -394 -0.1632 -0.1447 -0.1487
H 2060 2512 -180 -0.2230 -0.2721 -0.2415

C#CCC(=O)CCC(=O)CCO:

Energy above the relaxed shape: 52.3 kJ/mol

24
forces, positions
C -2 3 -9 -0.3161 0.2884 -0.2296
C -2 -4 2 -0.3029 0.1892 -0.1625
C 11 -31 -3 -0.2849 0.0682 -0.0831
C -6 62 1 -0.1465 0.0057 -0.0957
O 0 -44 1 -0.1339 -0.1144 -0.0984
C 18 7 -64 -0.0281 0.0993 -0.1000
C -267 -16 -56 0.1014 0.0241 -0.0780
C 1161 243 -225 0.1073 -0.0385 0.0596
O 137 -434 -101 0.0361 0.0013 0.1497
C -7948 -3100 2392 0.2188 -0.1453 0.0764
C 1043 511 -754 0.2099 -0.2000 0.2230
O -42 -51 182 0.2478 -0.0986 0.3141
H 0 3 4 -0.3289 0.3757 -0.2886
H -5 4 5 -0.2981 0.0918 0.0229
H 6 18 2 -0.3584 -0.0077 -0.1095
H -6 5 5 -0.0425 0.1768 -0.0247
H -15 -5 15 -0.0289 0.1498 -0.1968
H 3 3 -7 0.1148 -0.0538 -0.1530
H 20 -10 40 0.1870 0.0916 -0.0863
H 755 880 350 0.1809 -0.2301 0.0109
H 5198 1859 -1529 0.3057 -0.1131 0.0500
H -23 -41 135 0.2836 -0.2795 0.2326
H -36 139 -376 0.1121 -0.2411 0.2491
H -1 3 -9 0.1755 -0.0352 0.3141

CC(=O)C/C=C\COO:

Energy above the relaxed shape: 370.3 kJ/mol

19
forces, positions
C -11070 -1535 1190 0.1063 0.1671 0.2271
C -394 -1770 855 0.0198 0.0584 0.1401
O 1905 1633 50 -0.0927 0.0116 0.1643
C 3304 569 676 0.0981 -0.0024 0.0252
C 7631 -1539 10474 0.0537 -0.1295 -0.0385
C -5705 -3147 -9018 -0.0181 -0.1432 -0.1340
C -2822 -913 2921 -0.0751 -0.0359 -0.2245
O -2104 -1819 1067 -0.1314 0.0759 -0.1502
O 1632 833 -844 -0.2546 0.0106 -0.0729
H 4869 -3077 2913 0.1691 0.1118 0.2725
H 1922 4060 -3231 0.1248 0.2286 0.1547
H 2719 -158 -1767 0.0146 0.1991 0.3034
H -285 1346 -1158 0.1013 0.0719 -0.0489
H -2856 -532 -179 0.2188 0.0001 0.0506
H -1807 2260 -1759 0.1063 -0.2254 0.0229
H 645 1971 799 -0.0464 -0.2503 -0.1723
H 450 1221 -694 -0.1550 -0.0938 -0.2748
H 2057 397 -2247 -0.0100 0.0270 -0.2723
H -90 201 -49 -0.2057 -0.0161 0.0074

COCC(OC)(OC)c1ccc([N+](=O)[O-])cc1:

Energy above the relaxed shape: 51.8 kJ/mol

32
forces, positions
C 708 -1047 129 -0.2640 -0.0357 0.2449
O -2326 -18 -353 -0.1738 0.0229 0.1529
C 2574 -244 435 -0.0455 0.0032 0.1861
C -316 -345 -724 0.0445 0.0630 0.0757
O -311 -278 660 0.1744 0.0499 0.1253
C 1244 -335 -73 0.2747 0.1044 0.0448
O 160 322 1242 0.0122 0.1951 0.0428
C -1082 -961 930 0.0111 0.2825 0.1573
C 882 -801 2511 0.0259 -0.0153 -0.0553
C 559 231 -186 0.0845 -0.1428 -0.0636
C 250 -578 338 0.0692 -0.2193 -0.1773
C -1078 2090 -117 -0.0122 -0.1722 -0.2778
N -176 -1254 -2675 -0.0342 -0.2473 -0.3967
O 998 -623 1583 -0.1072 -0.1992 -0.4875
O -621 1122 385 0.0240 -0.3570 -0.4092
C 671 -292 2147 -0.0761 -0.0468 -0.2706
C -1519 249 -3661 -0.0585 0.0293 -0.1489
H 133 434 379 -0.2529 0.0050 0.3441
H 11 601 -353 -0.2476 -0.1456 0.2566
H -593 191 -363 -0.3636 -0.0194 0.2110
H -25 -245 -98 -0.0186 0.0534 0.2809
H -248 487 70 -0.0168 -0.1044 0.1943
H 3 1 -55 0.2723 0.0629 -0.0560
H -57 454 -37 0.2669 0.2116 0.0385
H -801 156 -292 0.3727 0.0783 0.0914
H 1183 42 -1027 -0.0833 0.2691 0.2216
H 67 851 -197 0.0098 0.3802 0.1161
H -235 -13 -507 0.0980 0.2687 0.2241
H -217 98 -80 0.1515 -0.1768 0.0150
H -62 83 79 0.1177 -0.3152 -0.1896
H -126 69 -270 -0.1410 -0.0134 -0.3486
H 350 -448 181 -0.1105 0.1253 -0.1423

CC(=O)C1=CCC[C@@H]1Cl:

Energy above the relaxed shape: 629.0 kJ/mol

18
forces, positions
C -310 3064 4812 -0.2494 -0.0624 0.0768
C -1365 -931 -1002 -0.1468 -0.0990 -0.0128
O 895 -56 -383 -0.1667 -0.1919 -0.0893
C 2761 2474 2598 -0.0268 -0.0238 -0.0055
C 6298 -11983 -17407 0.0322 0.0752 0.0851
C 706 -1427 -3068 0.1534 0.1215 0.0337
C 753 12948 -4788 0.1954 -0.0096 -0.0604
C -1237 -2663 -4420 0.0709 -0.0450 -0.1056
Cl 467 568 828 0.0077 0.0302 -0.2713
H 191 228 -594 -0.2109 -0.0816 0.1809
H -2466 -2019 -926 -0.3354 -0.1149 0.0851
H 756 -527 -779 -0.2825 0.0439 0.0904
H -12181 8797 15928 -0.0145 0.1075 0.1425
H 211 200 -425 0.1413 0.2173 -0.0149
H 3145 802 2957 0.2183 0.1266 0.1084
H 4683 -5660 5238 0.2532 -0.0549 -0.0050
H -1937 -1704 1340 0.2717 0.0442 -0.1406
H -1371 -2111 91 0.0952 -0.1335 -0.1571